Relaxed molecules: computed positions (Å); atoms in the order of the SMILES, hydrogens last

21
C9H10N2
N -2.570 -0.857 -0.598
C -2.186 -0.858 0.492
C -1.650 -0.855 1.857
C -0.258 -1.448 1.907
C 0.768 -0.963 1.204
C 0.685 0.211 0.316
C 1.924 0.772 -0.334
C 0.927 0.028 -1.163
C 0.033 0.725 -2.169
C -0.318 2.080 -1.745
N -0.568 3.144 -1.370
H -1.657 0.174 2.216
H -2.331 -1.419 2.490
H -0.120 -2.320 2.531
H 1.724 -1.467 1.267
H -0.077 0.942 0.559
H 1.973 1.846 -0.442
H 2.863 0.283 -0.120
H 1.203 -0.973 -1.466
H 0.530 0.790 -3.137
H -0.892 0.163 -2.295

Bonds of each atom but hydrogen, with their lengths:
N1: C2 1.156
C2: N1 1.156, C3 1.466
C3: C2 1.466, C4 1.514, H12 1.090, H13 1.087
C4: C3 1.514, C5 1.335, H14 1.081
C5: C4 1.335, C6 1.474, H15 1.083
C6: C5 1.474, C7 1.507, C8 1.510, H16 1.084
C7: C6 1.507, C8 1.495, H17 1.081, H18 1.080
C8: C6 1.510, C7 1.495, C9 1.516, H19 1.082
C9: C8 1.516, C10 1.463, H20 1.090, H21 1.090
C10: C9 1.463, N11 1.156
N11: C10 1.156

Double bond: C4=C5
Triple bonds: N1#C2, C10#N11

C4=C5 Z: C3 and C6 on the same side

SMILES: N#CC/C=C\[C@H]1C[C@@H]1CC#N

---

28
C13H14O
C 0.886 3.318 -1.953
C 0.421 2.294 -1.220
C -0.496 1.339 -1.844
C -1.138 0.305 -1.291
O -1.122 0.036 0.050
C -1.130 -1.282 0.423
C -0.648 -2.301 -0.392
C -0.665 -3.611 0.081
C -1.145 -3.901 1.351
C -1.612 -2.867 2.159
C -1.609 -1.559 1.701
C 0.838 2.084 0.194
C 2.176 2.549 0.685
C 1.915 1.078 0.495
H 0.589 3.441 -2.986
H 1.560 4.049 -1.534
H -0.688 1.483 -2.899
H -1.770 -0.350 -1.880
H -0.246 -2.073 -1.367
H -0.291 -4.405 -0.551
H -1.153 -4.919 1.711
H -1.986 -3.082 3.150
H -1.974 -0.744 2.311
H 0.032 2.109 0.913
H 2.234 2.926 1.695
H 2.841 3.027 -0.017
H 2.387 0.602 -0.353
H 1.796 0.454 1.368

Bonds of each atom but hydrogen, with their lengths:
C1: C2 1.342, H15 1.082, H16 1.079
C2: C1 1.342, C3 1.464, C12 1.489
C3: C2 1.464, C4 1.337, H17 1.082
C4: C3 1.337, O5 1.368, H18 1.084
O5: C4 1.368, C6 1.370
C6: O5 1.370, C7 1.391, C11 1.393
C7: C6 1.391, C8 1.393, H19 1.079
C8: C7 1.393, C9 1.388, H20 1.082
C9: C8 1.388, C10 1.393, H21 1.080
C10: C9 1.393, C11 1.386, H22 1.081
C11: C6 1.393, C10 1.386, H23 1.081
C12: C2 1.489, C13 1.499, C14 1.504, H24 1.080
C13: C12 1.499, C14 1.506, H25 1.080, H26 1.079
C14: C12 1.504, C13 1.506, H27 1.081, H28 1.080

Double bonds: C1=C2, C3=C4
Aromatic bonds: C6:C7, C6:C11, C7:C8, C8:C9, C9:C10, C10:C11

C3=C4 Z: C2 and O5 on the same side

SMILES: C=C(/C=C\Oc1ccccc1)C1CC1

---

25
C11H11ClOS
Cl 0.653 2.512 0.153
C 0.624 0.725 -0.149
C 0.881 -0.014 1.155
C -0.180 0.251 2.225
C -1.549 -0.075 1.752
C -2.659 0.670 1.520
C -3.652 -0.227 1.006
C -3.066 -1.446 0.962
O -1.782 -1.376 1.409
C 1.578 0.371 -1.233
C 1.259 -0.110 -2.473
C 2.403 -0.389 -3.269
C 3.567 -0.110 -2.613
S 3.283 0.489 -1.035
H -0.387 0.524 -0.500
H 0.901 -1.079 0.916
H 1.868 0.257 1.535
H -0.163 1.298 2.518
H 0.057 -0.344 3.109
H -2.751 1.729 1.688
H -4.660 0.006 0.713
H -3.405 -2.419 0.659
H 0.240 -0.255 -2.797
H 2.364 -0.774 -4.275
H 4.576 -0.216 -2.973

Bonds of each atom but hydrogen, with their lengths:
Cl1: C2 1.813
C2: Cl1 1.813, C3 1.521, C10 1.487, H15 1.089
C3: C2 1.521, C4 1.530, H16 1.092, H17 1.092
C4: C3 1.530, C5 1.485, H18 1.087, H19 1.092
C5: C4 1.485, C6 1.357, O9 1.365
C6: C5 1.357, C7 1.433, H20 1.076
C7: C6 1.433, C8 1.353, H21 1.075
C8: C7 1.353, O9 1.361, H22 1.074
O9: C5 1.365, C8 1.361
C10: C2 1.487, C11 1.368, S14 1.721
C11: C10 1.368, C12 1.421, H23 1.079
C12: C11 1.421, C13 1.365, H24 1.078
C13: C12 1.365, S14 1.712, H25 1.077
S14: C10 1.721, C13 1.712

Aromatic bonds: C5:C6, C5:O9, C6:C7, C7:C8, C8:O9, C10:C11, C10:S14, C11:C12, C12:C13, C13:S14

C2 [C@H]: H15, C3, C10 anticlockwise seen from Cl1

SMILES: Cl[C@H](CCc1ccco1)c1cccs1